**Reaction thermochemistry (computed, gas phase, 298.15 K, machine-learned potential, ±0.04 eV)**

reaction                                                                                                          reaction enthalpy (eV)
N#Cc1ccc(CO[N+](=O)[O-])cc1 + O (water) -> N#Cc1ccc(CO)cc1 + O[N+](=O)[O-] (nitric acid)                          0.228
N#Cc1ccc(CO[N+](=O)[O-])cc1 + O[N+](=O)[O-] (nitric acid) -> N#Cc1ccc(CO[N+](=O)[O-])cc1[N+](=O)[O-] + O (water)  -0.980